## Reaction enthalpies from bond strengths (calculated, isolated molecules, 298.15 K, bond dissociation enthalpies in kJ/mol, ±2 kJ/mol)

CC(=O)C(C)CCS(C)(=O)=O + BrBr -> CC(=O)C(C)CBr + CS(=O)(=O)CBr
Broken: C-C in CC(=O)C(C)CCS(C)(=O)=O 402.0, Br-Br in BrBr 192.5
Formed: C-Br in CC(=O)C(C)CBr 301.2, C-Br in CS(=O)(=O)CBr 288.4
ΔH = 594.5 - 589.6 = 4.9 kJ/mol

C=CCC(C)=C=O + S -> CS + C=CCC=C=O
Broken: C-C in C=CCC(C)=C=O 377.6, S-H in S 380.5
Formed: C-S in CS 311.1, C-H in C=CCC=C=O 424.3
ΔH = 758.1 - 735.4 = 22.7 kJ/mol